## Isomers (calculated, isolated molecules, 298.15 K, machine-learned potential, ±1.8 kJ/mol)

### C13H18F3N3O4Si

isomer,relative enthalpy (kJ/mol)
C[Si](C)(C)[C@@]1(C(=O)c2onnc2C=O)CCN[C@@H](OC(F)(F)F)C1,0.0
C[Si](C)(C)[C@@]1(C(=O)c2onnc2C=O)CCN[C@H](OC(F)(F)F)C1,8.4

### C8H10N2OS

isomer,relative enthalpy (kJ/mol)
CSc1cccnc1NC(C)=O,0.0
N#C[C@@](O)(CN)Cc1cccs1,88.6
S=C(Nc1ccco1)NC1CC1,188.2